## Computed bond lengths and angles (gas phase, atoms numbered as in the SMILES, hydrogens last)

### C=C[C@@H](OC/C=C\C)C(=C)C

bond: length (Å)
C1=C2: 1.330
C2-C3: 1.500
C3-O4: 1.414
O4-C5: 1.420
C5-C6: 1.490
C6=C7: 1.335
C7-C8: 1.496
C3-C9: 1.516
C9=C10: 1.334
C9-C11: 1.497

angle: value (degrees)
C1-C2-C3: 124.8
C2-C3-O4: 108.8
C2-C3-C9: 110.5
O4-C3-C9: 111.5
C3-O4-C5: 112.3
O4-C5-C6: 108.0
C5-C6-C7: 126.4
C6-C7-C8: 127.5
C3-C9-C10: 120.6
C3-C9-C11: 116.1
C10-C9-C11: 123.2

### C[Si](C)(C)[C@@H]1CNC[C@@H]2CC[C@H](CCO)[C@@H](CCO)[C@]21N

bond: length (Å)
C1-Si2: 1.871
Si2-C3: 1.871
Si2-C4: 1.879
Si2-C5: 1.897
C5-C6: 1.547
C6-N7: 1.456
N7-C8: 1.464
C8-C9: 1.536
C9-C10: 1.525
C10-C11: 1.522
C11-C12: 1.529
C12-C13: 1.537
C13-C14: 1.514
C14-O15: 1.426
C12-C16: 1.549
C16-C17: 1.538
C17-C18: 1.517
C18-O19: 1.426
C16-C20: 1.558
C20-N21: 1.477
C20-C5: 1.552
C20-C9: 1.546

angle: value (degrees)
C1-Si2-C3: 109.5
C1-Si2-C4: 107.8
C1-Si2-C5: 113.0
C3-Si2-C4: 107.0
C3-Si2-C5: 114.3
C4-Si2-C5: 104.7
Si2-C5-C6: 110.3
Si2-C5-C20: 116.1
C6-C5-C20: 111.3
C5-C6-N7: 109.6
C6-N7-C8: 110.6
N7-C8-C9: 111.3
C8-C9-C10: 109.7
C8-C9-C20: 111.3

### C[Si](C)(C)[C@@H]1CNC[C@@H]2CC[C@H](CCO)[C@H](CCO)[C@@]21N

bond: length (Å)
C1-Si2: 1.875
Si2-C3: 1.876
Si2-C4: 1.873
Si2-C5: 1.916
C5-C6: 1.536
C6-N7: 1.466
N7-C8: 1.456
C8-C9: 1.530
C9-C10: 1.533
C10-C11: 1.530
C11-C12: 1.539
C12-C13: 1.529
C13-C14: 1.514
C14-O15: 1.433
C12-C16: 1.540
C16-C17: 1.544
C17-C18: 1.518
C18-O19: 1.416
C16-C20: 1.550
C20-N21: 1.481
C20-C5: 1.557
C20-C9: 1.569

angle: value (degrees)
C1-Si2-C3: 106.9
C1-Si2-C4: 107.8
C1-Si2-C5: 106.6
C3-Si2-C4: 107.0
C3-Si2-C5: 118.5
C4-Si2-C5: 109.7
Si2-C5-C6: 112.2
Si2-C5-C20: 119.6
C6-C5-C20: 115.8
C5-C6-N7: 110.8
C6-N7-C8: 112.8
N7-C8-C9: 108.6
C8-C9-C10: 108.3
C8-C9-C20: 111.6

### CC(=O)[C@@H]1CCC=C1c1ccncc1

bond: length (Å)
C1-C2: 1.507
C2=O3: 1.212
C2-C4: 1.523
C4-C5: 1.549
C5-C6: 1.540
C6-C7: 1.498
C7=C8: 1.341
C8-C9: 1.468
C9:C10: 1.399
C10:C11: 1.384
C11:N12: 1.339
N12:C13: 1.332
C13:C14: 1.392
C8-C4: 1.515
C14:C9: 1.395

angle: value (degrees)
C1-C2-O3: 121.7
C1-C2-C4: 117.4
O3-C2-C4: 120.8
C2-C4-C5: 111.6
C2-C4-C8: 112.7
C5-C4-C8: 103.2
C4-C5-C6: 106.4
C5-C6-C7: 103.3
C6-C7-C8: 112.9
C7-C8-C9: 127.0
C7-C8-C4: 111.3
C9-C8-C4: 121.6
C8-C9-C10: 122.4
C8-C9-C14: 121.0